Geometry, calculated (gas phase, Å, at the energy minimum)

O=CCOC(=O)c1cccc(C(=O)O)c1, C10H8O5

Rotational constants (GHz): 1.138, 0.328, 0.275

23
C10H8O5
C 0.337 -0.177 0.858
O 1.117 0.011 4.394
C 1.228 1.687 2.114
H 1.594 3.483 1.003
O -0.076 0.705 -2.636
C 0.774 0.370 2.062
C -2.393 -1.174 -3.042
C 0.360 0.604 -0.294
C 0.811 1.922 -0.242
C 1.245 2.462 0.963
C -1.016 -1.717 -2.744
C 0.774 -0.416 3.321
H 1.561 2.083 3.063
O 0.345 -1.682 3.149
H -1.081 -2.797 -2.622
H -0.358 -1.492 -3.585
O -2.990 -0.424 -2.318
H 0.814 2.505 -1.151
H 0.381 -2.093 4.021
H -0.017 -1.194 0.819
O -0.495 -1.207 -1.533
C -0.088 0.079 -1.607
H -2.828 -1.536 -3.991

O=CCOC(=O)c1cccc(C2CC2)c1, C12H12O3

Rotational constants (GHz): 1.226, 0.314, 0.275

27
C12H12O3
H -1.395 -1.163 2.858
H -0.950 -4.128 2.060
H 2.121 1.535 -1.168
H -1.472 -2.783 0.946
C -0.930 -3.073 1.834
C 2.656 -0.076 0.154
H -0.871 -2.501 3.979
C -0.610 1.437 -0.980
O -1.803 1.289 -0.903
H 1.138 -2.898 2.581
H 3.720 0.047 0.010
H 2.887 -1.716 1.514
C 2.184 -1.072 1.002
H -0.438 4.141 -2.696
C 0.398 0.583 -0.308
C -0.960 3.226 -2.418
C -1.428 2.530 -3.673
C 1.767 0.761 -0.506
H -2.142 3.118 -4.277
C -0.884 -2.107 2.974
H -1.834 3.483 -1.817
H -1.140 -0.517 0.660
C 0.816 -1.257 1.209
O -0.042 2.443 -1.685
C 0.345 -2.322 2.126
O -1.063 1.437 -4.013
C -0.070 -0.417 0.538

O=CCOC(=O)c1cccc(CO)c1, C10H10O4

Rotational constants (GHz): 1.771, 0.318, 0.294

24
C10H10O4
C 2.995 0.753 2.183
H -2.809 1.299 -3.175
C 0.010 -1.666 -1.806
C -1.839 -0.191 -1.298
H -3.955 -0.517 -1.375
O 1.814 -0.751 3.631
C 0.223 -0.042 -0.047
C -1.283 -1.226 -2.054
C -1.078 0.397 -0.297
H 3.170 0.542 4.372
O 2.262 0.201 1.109
H 4.045 0.550 1.979
O -3.441 0.615 -2.945
C 0.770 -1.077 -0.799
H 1.774 -1.416 -0.596
H -1.479 1.203 0.303
C -3.241 0.279 -1.579
H 0.428 -2.472 -2.392
H 2.848 1.832 2.253
O 0.537 1.485 1.759
H -3.484 1.120 -0.926
H -1.871 -1.677 -2.842
C 2.623 0.128 3.506
C 0.982 0.632 1.034